**Reaction thermochemistry (calculated, gas phase, 298.15 K, ±0.7 kcal/mol)**

reaction	type	ΔH (kcal/mol)	Gibbs energy of reaction (kcal/mol)
CCCC(OC)(OC)c1ccncc1 + C (methane) ⇌ CCCC (butane) + COC(OC)c1ccncc1	exchange of groups with methane	7.7	5.2
CN(CS)C(=O)CC(N)=O + ClCl (chlorine) ⇌ NC(=O)CC(=O)N(CS)CCl + Cl (hydrogen chloride)	chlorination of a saturated carbon	-28.6	-28.3
C=CCOC=C[Si](C)(C)C + C=CC=C (1,3-butadiene) ⇌ C[Si](C)(C)C=COCC1CC=CCC1	Diels-Alder reaction with 1,3-butadiene	-41.3	-26.0
O=CCO[N+](=O)[O-] + CN (methylamine) ⇌ CN=CCO[N+](=O)[O-] + O (water)	imine formation with methylamine	-6.2	-5.2
CCc1cnccc1Cc1ccccc1 + ClCl (chlorine) ⇌ ClCCc1cnccc1Cc1ccccc1 + Cl (hydrogen chloride)	chlorination of a saturated carbon	-29.6	-28.7
CP(C)CC(=NO)S(C)(=O)=O + ClCl (chlorine) ⇌ CP(C)CC(=NO)S(=O)(=O)CCl + Cl (hydrogen chloride)	chlorination of a saturated carbon	-22.8	-21.9
CC(=O)NC1CCC=CC1P(C)C + O (water) ⇌ CC(=O)O (acetic acid) + CP(C)C1C=CCCC1N	hydrolysis of the C(=O)-N bond	6.0	4.7
CC(=O)NCNCC(C)(C)C + C (methane) ⇌ CC(C)C (isobutane) + CCNCNC(C)=O	exchange of groups with methane	6.5	3.9
COC1C(=O)NC(=O)C1CC#N + ClCl (chlorine) ⇌ COC1C(=O)NC(=O)C1C(Cl)C#N + Cl (hydrogen chloride)	chlorination of a saturated carbon	-22.1	-21.5
CP(C)CC(=O)OC(=O)CC#N + C (methane) ⇌ CCC#N + CP(C)CC(=O)OC=O	exchange of groups with methane	2.7	0.1
O=C(O)c1cc(F)c[nH]1 ⇌ Fc1cc[nH]c1 + O=C=O (carbon dioxide)	loss of carbon dioxide	-0.7	-11.5
C1=CC(c2ccco2)C=C1 + C=C (ethylene) ⇌ C1=CC2CCC1C2c1ccco1	Diels-Alder reaction with ethylene	-27.8	-13.7